**Computed geometry (isolated molecules, Å, at the energy minimum)**

CNCOc1ccccc1CC(=O)N/C=N/O, C11H15N3O3

32
CNCOc1ccccc1CC(=O)N/C=N/O C11H15N3O3
H -0.422 -0.812 -0.822
N -1.404 -0.766 -1.063
H 1.892 -1.746 -1.850
H -3.266 -1.741 -0.948
C 0.643 2.876 2.285
N -1.655 -2.891 -0.284
H 0.686 -2.575 0.191
C 1.695 -0.940 0.815
C -2.205 -1.843 -0.762
H 0.020 1.116 -2.134
N 1.632 -2.216 0.226
H -1.237 2.363 -2.071
H -1.480 3.746 -0.195
C 2.320 -2.354 -1.048
H 3.362 -2.061 -0.921
C -0.751 3.169 0.357
H 1.160 -0.940 1.763
O 1.075 0.063 -0.048
C -0.801 1.521 -1.541
H 2.735 -0.647 0.965
O -3.067 0.688 -1.617
H -0.671 4.549 2.000
C -0.290 1.980 -0.196
C 1.124 1.681 1.756
O -2.630 -3.878 -0.050
H 1.014 3.217 3.241
H -2.111 -4.601 0.307
C 0.653 1.230 0.526
H 1.867 1.118 2.300
C -1.891 0.468 -1.421
H 2.298 -3.397 -1.353
C -0.297 3.622 1.592

Rotational constants (GHz): 0.578, 0.348, 0.259

CNCOc1ccccc1CC(=O)N/C=N\O, C11H15N3O3

32
CNCOc1ccccc1CC(=O)N/C=N\O C11H15N3O3
H -0.802 -1.824 -2.866
H -2.387 2.791 -1.184
H 0.286 4.549 0.996
C -0.438 -0.753 1.422
H 0.695 -2.645 -3.336
C 0.120 -1.726 -3.442
C 1.452 -0.706 -1.707
N -1.476 1.627 0.302
H 3.157 -0.803 2.856
O -2.903 0.417 -0.981
H 1.216 -0.730 4.391
N 0.951 -0.604 -3.022
C 0.673 -0.786 0.563
H 2.057 0.170 -1.470
C -1.814 -0.736 0.821
O -0.118 3.685 0.906
C 2.151 -0.787 2.461
C 1.066 -0.747 3.322
O 0.368 -0.784 -0.757
H -1.982 -1.610 0.193
H 2.824 -0.835 0.425
H 2.054 -1.612 -1.613
C 1.965 -0.806 1.079
C -1.656 2.801 -0.392
H -1.079 -0.697 3.456
H -2.563 -0.749 1.614
H -0.131 -1.607 -4.493
H 0.462 0.272 -3.146
C -0.224 -0.729 2.793
C -2.118 0.463 -0.059
N -1.025 3.888 -0.160
H -0.780 1.612 1.030

Rotational constants (GHz): 0.443, 0.422, 0.301

CNCOc1ccccc1CN, C9H14N2O

26
CNCOc1ccccc1CN C9H14N2O
C 1.249 0.938 -0.195
H 1.758 -1.015 -3.506
N -0.128 2.608 1.076
H -2.897 -1.933 2.949
H -0.189 -1.502 -2.101
H -0.027 3.269 0.317
H 0.877 0.999 1.907
H -3.186 -0.601 1.011
H -1.092 -2.230 -0.174
C 0.514 -0.746 -1.785
H 3.399 0.712 -2.823
C 1.021 1.700 1.085
H -1.566 -2.762 2.150
C 0.330 -0.046 -0.597
C 2.343 1.191 -1.011
H 1.914 2.283 1.310
H -0.961 2.069 0.876
C 1.623 -0.468 -2.584
C 2.540 0.497 -2.204
H 3.056 1.946 -0.702
O -0.721 -0.244 0.249
N -2.619 -1.435 0.945
C -1.649 -1.296 -0.074
C -2.078 -1.805 2.246
H -2.138 -1.054 -1.019
H -1.372 -1.077 2.651

Rotational constants (GHz): 1.401, 0.637, 0.474

CNC[P@@](C)[C@]1(CN)COc2ccccc21, C12H19N2OP

35
CNC[P@@](C)[C@]1(CN)COc2ccccc21 C12H19N2OP
C -3.754 1.916 1.724
C 0.753 0.206 1.763
C 2.188 -0.407 -1.403
N 0.081 1.406 2.249
C 0.575 0.048 0.250
H -3.036 0.864 -0.636
H -3.229 -0.052 1.635
H 1.222 -2.761 0.835
H -0.844 0.559 -2.367
H -4.570 1.932 0.991
H -1.710 1.834 0.008
H 0.408 1.627 3.179
H -0.348 -1.141 -2.398
C -2.250 0.892 0.134
H 4.034 -3.028 -2.394
C 2.668 -3.036 -0.743
O 1.833 0.885 -1.630
C 3.327 -2.446 -1.818
H 3.605 -0.650 -3.000
H -2.064 -0.729 -2.405
C 3.097 -1.115 -2.169
C 1.750 -2.301 0.011
H -4.179 1.812 2.720
H 0.428 -0.718 2.257
H 0.253 1.948 -0.870
H 1.824 0.313 1.951
H -3.238 2.875 1.674
H 2.865 -4.068 -0.493
C 1.051 1.314 -0.493
N -2.792 0.849 1.486
P -1.147 -0.563 -0.181
H -0.922 1.244 2.308
C -1.089 -0.442 -2.013
H 1.688 1.911 0.162
C 1.521 -0.977 -0.325

Rotational constants (GHz): 1.003, 0.298, 0.290